**Calculated bond lengths and angles of CC(=O)OCC#Cc1ccc([N+](=O)[O-])cc1 (gas phase, atoms numbered as in the SMILES, hydrogens last)**

bond: length (Å)
C1-C2: 1.497
C2=O3: 1.202
C2-O4: 1.354
O4-C5: 1.434
C5-C6: 1.459
C6#C7: 1.208
C7-C8: 1.429
C8:C9: 1.400
C9:C10: 1.386
C10:C11: 1.386
C11-N12: 1.468
N12=O13: 1.222
N12-O14: 1.222
C11:C15: 1.386
C15:C16: 1.386
C16:C8: 1.400
C1-H17: 1.084
C1-H18: 1.089
C1-H19: 1.087
C5-H20: 1.086
C5-H21: 1.088
C9-H22: 1.080
C10-H23: 1.078
C15-H24: 1.078
C16-H25: 1.080

angle: value (degrees)
C1-C2-O3: 126.0
C1-C2-O4: 110.8
O3-C2-O4: 123.2
C2-O4-C5: 114.6
O4-C5-C6: 111.7
C5-C6-C7: 179.4
C6-C7-C8: 178.7
C7-C8-C9: 119.9
C7-C8-C16: 120.4
C9-C8-C16: 119.7
C8-C9-C10: 120.4
C9-C10-C11: 118.5
C10-C11-N12: 118.8
C10-C11-C15: 122.5